Heats of reaction, computed (isolated molecules, 298.15 K, from a machine-learned potential, ±0.03 eV)

| reaction | heat of reaction (eV) | ΔG (eV) |
| --- | --- | --- |
| COC1CCCCCS1 + ClCl → COC1CCC(Cl)CCS1 + Cl | -1.384 | -1.350 |
| CC(=O)NCSCF + OO → CC(=O)NCS(=O)CF + O | -2.064 | -1.999 |
| CC#CC=COC + Cl → CC#CCC(Cl)OC | -0.551 | -0.106 |